Distorted molecules: calculated positions (Å) and forces (eV/Å, ±0.009); atoms in the order of the SMILES, hydrogens last

CP(C)CN(C=O)Cc1cccs1

Energy above the relaxed shape: 0.537 eV

{"atoms": ["C", "P", "C", "C", "N", "C", "O", "C", "C", "C", "C", "C", "S", "H", "H", "H", "H", "H", "H", "H", "H", "H", "H", "H", "H", "H", "H"],
 "positions": [[0.66, 1.732, -2.858], [1.524, 0.694, -1.615], [2.746, 1.881, -0.817], [0.216, 0.767, -0.302], [0.593, 0.007, 0.876], [1.01, 0.646, 1.997], [1.129, 1.85, 2.112], [0.449, -1.431, 0.841], [-0.996, -1.852, 0.834], [-2.059, -1.215, 1.411], [-3.285, -1.912, 1.226], [-3.126, -3.065, 0.512], [-1.494, -3.299, 0.055], [1.345, 1.962, -3.673], [-0.183, 1.183, -3.274], [0.301, 2.668, -2.426], [2.189, 2.864, -0.673], [3.478, 2.123, -1.653], [3.152, 1.532, -0.023], [-0.711, 0.356, -0.705], [0.041, 1.798, 0.009], [1.24, -0.055, 2.813], [0.958, -1.838, 1.716], [0.958, -1.821, -0.043], [-1.966, -0.276, 1.938], [-4.237, -1.571, 1.603], [-3.878, -3.78, 0.226]],
 "forces": [[0.273, 0.264, 0.128], [0.385, -0.115, 0.573], [-3.524, 3.824, -7.46], [-0.058, -0.011, -0.024], [-0.003, -0.006, -0.024], [-0.007, -0.061, -0.006], [0.011, 0.057, 0.014], [-0.01, -0.001, 0.026], [-0.01, 0.013, 0.012], [0.044, 0.015, -0.003], [-0.047, -0.019, 0.006], [-0.002, 0.034, 0.016], [0.011, -0.01, -0.011], [-0.022, 0.005, -0.002], [0.03, -0.059, 0.065], [-0.022, 0.019, -0.025], [0.745, -1.194, 0.332], [-0.472, -0.479, 1.235], [2.698, -2.217, 5.184], [-0.041, -0.011, 0.01], [0.01, -0.019, -0.006], [-0.004, 0.002, -0.001], [-0.001, 0.002, -0.01], [0.005, -0.001, -0.008], [-0.002, -0.004, -0.002], [0.021, -0.014, -0.009], [-0.008, -0.016, -0.005]]}

CC(=O)O[C@@H]1C(=O)NC(=O)[C@H]1[SiH3]

Energy above the relaxed shape: 5.235 eV

{"atoms": ["C", "C", "O", "O", "C", "C", "O", "N", "C", "O", "C", "Si", "H", "H", "H", "H", "H", "H", "H", "H", "H"],
 "positions": [[-1.552, 1.929, 2.301], [-0.537, 1.081, 1.629], [0.467, 0.694, 1.76], [-1.427, 0.438, 0.535], [-0.608, -0.538, 0.011], [0.19, -1.593, 0.813], [-0.432, -2.361, 1.844], [1.361, -1.715, 0.285], [1.867, -0.87, -0.543], [2.953, -0.637, -1.059], [0.516, 0.08, -0.922], [0.424, 0.008, -2.726], [-2.508, 1.317, 2.689], [-1.089, 2.365, 3.086], [-1.992, 2.639, 1.637], [-1.313, -1.066, -0.652], [2.204, -2.261, 0.942], [0.573, 1.11, -0.698], [0.198, -1.453, -3.262], [1.566, 0.705, -3.526], [-0.982, 0.621, -3.021]],
 "forces": [[-2.485, -1.988, -0.096], [-14.426, 2.211, -3.088], [11.459, -3.022, 2.336], [2.3, 0.493, 2.355], [0.157, -0.759, -3.816], [-8.548, -2.549, 6.438], [4.381, 4.343, -5.933], [7.08, -6.375, 5.219], [-0.905, 7.202, -4.57], [-1.074, -1.644, 1.529], [1.424, -2.858, 1.391], [-1.746, -0.58, -2.847], [2.567, 0.9, -0.933], [1.077, 1.75, 2.637], [0.083, 0.503, -0.559], [0.403, -0.494, 0.337], [-3.338, 1.327, -2.466], [0.831, 1.099, 0.584], [0.54, 1.161, 0.591], [-0.986, -0.559, 0.916], [1.206, -0.161, -0.025]]}

CCC/C(=N/CC)OC

Energy above the relaxed shape: 3.909 eV

{"atoms": ["C", "C", "C", "C", "N", "C", "C", "O", "C", "H", "H", "H", "H", "H", "H", "H", "H", "H", "H", "H", "H", "H", "H", "H"],
 "positions": [[-0.788, 3.267, 0.58], [-0.149, 2.01, 0.336], [-1.051, 0.757, 0.259], [-0.326, -0.547, -0.165], [0.973, -0.554, -0.119], [1.565, -1.805, -0.412], [3.196, -1.482, -0.554], [-0.844, -1.755, -0.255], [-2.321, -1.633, 0.005], [-0.281, 4.138, 0.535], [-1.423, 3.352, 1.576], [-1.722, 3.403, -0.337], [0.65, 1.944, 1.141], [0.52, 2.085, -0.634], [-1.668, 0.782, 1.102], [-1.822, 0.905, -0.604], [1.191, -2.259, -1.39], [1.499, -2.546, 0.524], [3.514, -1.211, 0.299], [3.355, -1.011, -1.447], [3.55, -2.625, -0.589], [-2.678, -1.182, 1.099], [-2.667, -2.713, -0.012], [-2.8, -0.966, -0.796]],
 "forces": [[-8.189, 0.057, -0.614], [4.279, -1.966, -1.194], [-0.089, 0.649, -3.912], [4.117, 1.637, 2.759], [-2.047, 1.536, -0.603], [3.345, -0.99, 0.527], [-5.087, -8.219, -3.575], [-5.044, 0.293, 0.548], [-1.047, -0.673, 0.926], [2.217, 2.403, -0.323], [1.25, -0.526, -1.794], [2.451, -0.144, 2.545], [-0.865, -0.752, -0.796], [-1.42, -0.273, 1.714], [-0.708, -0.841, 1.589], [1.15, 0.287, 1.255], [0.427, 0.259, 1.483], [-0.273, 1.301, -2.142], [2.364, 3.031, 5.702], [0.832, 1.503, -1.707], [-0.074, 2.345, -0.51], [1.561, -1.129, -2.744], [0.192, 1.538, -0.257], [0.658, -1.324, 1.125]]}

CS(=O)(=O)[C@@H](CC=O)Cc1ccc([N+](=O)[O-])cc1

Energy above the relaxed shape: 0.742 eV

{"atoms": ["C", "S", "O", "O", "C", "C", "C", "O", "C", "C", "C", "C", "C", "N", "O", "O", "C", "C", "H", "H", "H", "H", "H", "H", "H", "H", "H", "H", "H", "H", "H"],
 "positions": [[-0.437, 0.035, -2.39], [1.35, 0.058, -2.152], [1.656, 1.488, -1.834], [1.949, -0.622, -3.114], [1.536, -0.797, -0.531], [2.942, -1.379, -0.527], [3.071, -2.526, 0.437], [2.149, -2.996, 1.062], [1.297, 0.077, 0.705], [-0.138, 0.471, 0.917], [-1.071, -0.492, 1.311], [-2.407, -0.159, 1.481], [-2.794, 1.153, 1.251], [-4.206, 1.516, 1.426], [-4.979, 0.632, 1.767], [-4.522, 2.678, 1.219], [-1.894, 2.135, 0.869], [-0.561, 1.782, 0.702], [-0.991, 0.514, -1.588], [-0.573, 0.576, -3.325], [-0.723, -1.005, -2.512], [0.818, -1.62, -0.563], [3.217, -1.752, -1.516], [3.689, -0.622, -0.272], [4.085, -2.946, 0.535], [1.635, -0.499, 1.567], [1.921, 0.966, 0.622], [-0.744, -1.508, 1.492], [-3.141, -0.886, 1.788], [-2.241, 3.143, 0.707], [0.157, 2.526, 0.384]],
 "forces": [[0.692, -0.301, -0.504], [-5.687, 8.493, 9.922], [-0.086, -2.719, -1.139], [4.696, -5.113, -7.458], [0.298, -0.186, -0.703], [-0.067, -0.066, 0.175], [0.022, -0.078, 0.023], [0.06, 0.042, -0.041], [-0.054, 0.123, -0.27], [-0.004, 0.006, -0.023], [0.027, -0.002, 0.009], [-0.021, 0.018, -0.009], [-0.001, 0.001, 0.014], [-0.004, -0.035, -0.002], [0.011, 0.033, -0.008], [-0.008, -0.012, 0.006], [0.002, 0.006, 0.001], [0.03, 0.021, 0.002], [0.314, 0.002, 0.068], [-0.127, -0.016, -0.024], [-0.169, -0.045, -0.054], [0.01, -0.028, 0.033], [0.061, -0.065, 0.011], [-0.001, 0.01, 0.0], [0.011, -0.016, 0.02], [0.005, -0.043, -0.018], [0.008, 0.011, -0.019], [-0.005, 0.005, -0.003], [-0.002, -0.009, 0.001], [0.004, -0.009, -0.002], [-0.011, -0.027, -0.005]]}

COC(=O)/C=C\N(C)C

Energy above the relaxed shape: 3.922 eV

{"atoms": ["C", "O", "C", "O", "C", "C", "N", "C", "C", "H", "H", "H", "H", "H", "H", "H", "H", "H", "H", "H"],
 "positions": [[-1.388, 3.307, 0.686], [-1.719, 2.104, 0.537], [-0.744, 1.295, 0.525], [0.486, 1.526, 0.687], [-1.391, -0.11, 0.301], [-0.534, -1.37, 0.138], [0.653, -1.549, -0.395], [1.349, -2.712, -0.242], [1.427, -0.403, -1.201], [-0.728, 3.807, -0.042], [-2.182, 4.016, 0.688], [-0.714, 3.363, 1.597], [-2.359, -0.328, 0.583], [-1.273, -2.19, 0.355], [0.558, -3.599, 0.161], [2.182, -2.804, 0.61], [1.709, -3.074, -1.146], [1.975, -1.102, -2.071], [2.054, 0.228, -0.477], [0.671, 0.058, -1.634]],
 "forces": [[4.03, 8.651, 2.482], [-3.687, -3.741, -1.613], [3.102, -6.619, -0.562], [-3.431, 0.103, -0.45], [7.227, -1.72, -0.541], [-5.665, 4.359, 0.824], [1.278, 3.557, -1.096], [-0.502, -5.096, 4.56], [3.258, -5.554, 2.105], [0.111, -0.975, -0.61], [-1.129, -0.032, 0.678], [-1.034, 0.706, -0.468], [-1.845, 0.031, 0.525], [1.732, -0.069, -0.321], [1.914, 2.272, -1.119], [-1.487, 0.783, -1.824], [1.048, -0.605, -1.619], [-0.911, 2.25, 2.489], [-0.846, -1.085, -1.49], [-3.161, 2.782, -1.95]]}

C#CCc1cc(SC)on1

Energy above the relaxed shape: 2.797 eV

{"atoms": ["C", "C", "C", "C", "C", "C", "S", "C", "O", "N", "H", "H", "H", "H", "H", "H", "H"],
 "positions": [[0.656, 0.084, -4.0], [0.791, -0.643, -3.154], [0.856, -1.449, -1.985], [0.448, -0.806, -0.485], [-0.888, 0.045, -0.248], [-0.636, 0.484, 0.956], [-1.784, 1.203, 1.901], [-0.766, 1.453, 3.416], [0.421, -0.137, 1.443], [1.176, -0.992, 0.478], [0.511, 0.691, -4.799], [1.849, -1.865, -1.614], [0.285, -2.384, -1.908], [-1.574, 0.312, -1.064], [-1.44, 1.98, 4.134], [0.199, 1.912, 3.105], [-0.497, 0.536, 3.944]],
 "forces": [[-0.952, 5.244, -6.402], [0.924, -6.145, 7.998], [0.906, -1.678, 5.442], [-5.105, 1.216, -7.86], [3.07, -2.059, -4.776], [0.383, -2.048, -0.605], [-0.662, 1.318, 2.735], [-0.255, 0.168, 0.283], [2.548, -0.223, 3.665], [0.174, 1.574, 3.554], [-0.22, 1.332, -1.652], [-0.518, 0.831, -1.421], [-0.389, 0.399, -1.03], [0.374, -0.116, 0.808], [0.964, 0.227, -0.781], [-1.001, 0.266, 0.569], [-0.238, -0.304, -0.528]]}

CC[C@@H]1C[C@@H]1CCO

Energy above the relaxed shape: 0.414 eV

{"atoms": ["C", "C", "C", "C", "C", "C", "C", "O", "H", "H", "H", "H", "H", "H", "H", "H", "H", "H", "H", "H", "H", "H"],
 "positions": [[-2.025, -1.946, -1.337], [-1.029, -0.754, -1.299], [0.117, -1.131, -0.349], [0.016, -0.774, 1.078], [1.026, -0.011, 0.225], [0.819, 1.473, -0.072], [1.443, 2.323, 0.952], [0.82, 2.146, 2.269], [-2.833, -1.687, -2.018], [-2.445, -2.125, -0.317], [-1.568, -2.879, -1.665], [-0.632, -0.606, -2.335], [-1.519, 0.101, -0.996], [0.641, -1.997, -0.616], [-0.898, -0.241, 1.387], [0.404, -1.504, 1.8], [2.04, -0.358, 0.307], [1.183, 1.68, -1.033], [-0.27, 1.644, -0.132], [1.305, 3.344, 0.735], [2.49, 2.151, 1.016], [0.88, 1.207, 2.445]],
 "forces": [[-0.196, 0.683, 0.657], [1.577, -3.346, -0.941], [-0.621, 2.763, -0.765], [0.079, -0.219, 0.949], [-1.069, -0.61, -0.215], [-1.617, -2.011, 0.381], [-0.941, -0.061, 1.901], [0.628, 0.214, -1.108], [-0.184, -0.242, 0.046], [0.236, 0.166, -0.78], [0.118, 0.159, -0.056], [-0.248, 0.052, 0.801], [-0.967, 1.838, 0.667], [0.551, -1.197, -0.25], [0.606, -0.254, -0.116], [-0.284, 0.459, -0.196], [0.349, 0.184, 0.217], [0.792, 0.475, -1.41], [0.423, 0.159, 0.219], [-0.196, 1.288, -0.266], [1.021, -0.3, 0.149], [-0.055, -0.198, 0.117]]}

C=CC[C@@](N)(O)OC(C)=O

Energy above the relaxed shape: 1.272 eV

{"atoms": ["C", "C", "C", "C", "N", "O", "O", "C", "C", "O", "H", "H", "H", "H", "H", "H", "H", "H", "H", "H", "H"],
 "positions": [[-3.287, 1.184, -0.337], [-2.132, 0.865, -0.648], [-0.866, 0.65, -0.057], [-0.129, -0.633, -0.426], [-0.937, -1.769, -0.24], [0.333, -0.669, -1.722], [1.035, -0.74, 0.515], [2.087, 0.059, 0.334], [3.134, -0.161, 1.384], [2.193, 0.861, -0.572], [-3.401, 1.347, 0.727], [-4.161, 1.32, -0.956], [-2.026, 0.668, -1.928], [-1.098, 0.632, 1.008], [-0.179, 1.478, -0.233], [-1.295, -1.822, 0.702], [-0.423, -2.609, -0.464], [0.986, 0.043, -1.794], [2.705, -0.007, 2.37], [3.958, 0.525, 1.219], [3.487, -1.188, 1.332]],
 "forces": [[-5.226, 1.723, 3.61], [4.214, -2.365, -9.955], [1.317, 0.129, 2.532], [-0.175, -0.182, -0.265], [0.021, 0.01, -0.008], [-0.017, -0.002, 0.099], [-0.127, 0.075, -0.04], [0.033, 0.043, -0.024], [0.027, 0.013, -0.021], [-0.022, -0.011, 0.027], [-0.725, 0.219, 0.364], [0.322, -0.105, -0.167], [-0.18, 0.521, 3.357], [0.679, -0.106, 0.531], [-0.093, 0.036, -0.062], [-0.002, -0.006, 0.026], [-0.018, 0.022, -0.002], [-0.004, 0.006, -0.023], [-0.015, 0.0, 0.019], [-0.006, -0.007, 0.002], [-0.003, -0.013, 0.0]]}